Calculated electron affinities of radicals (isolated molecules, 298.15 K, ±0.6 kcal/mol):

{"radical": "CC(C[CH]C=O)C(F)(F)F", "anion": "CC(C[CH-]C=O)C(F)(F)F", "electron_affinity_kcal_per_mol": 49.9}
{"radical": "[CH2]S(=O)(=O)OCCCOC", "anion": "[CH2-]S(=O)(=O)OCCCOC", "electron_affinity_kcal_per_mol": 55.1}
{"radical": "C=CO[C](C=Cc1ccc(N)cc1)C(N)=O", "anion": "C=CO[C-](C=Cc1ccc(N)cc1)C(N)=O", "electron_affinity_kcal_per_mol": 39.5}
{"radical": "C=COC(C=Cc1ccc([NH])cc1)C(N)=O", "anion": "C=COC(C=Cc1ccc([NH-])cc1)C(N)=O", "electron_affinity_kcal_per_mol": 48.3}
{"radical": "C=COC(C=Cc1ccc(N)cc1)C([NH])=O", "anion": "C=COC(C=Cc1ccc(N)cc1)C([NH-])=O", "electron_affinity_kcal_per_mol": 72.9}
{"radical": "[CH2]C(=O)NCNc1cccc(OC(C)=O)c1", "anion": "[CH2-]C(=O)NCNc1cccc(OC(C)=O)c1", "electron_affinity_kcal_per_mol": 38.3}
{"radical": "CC(=O)[N]CNc1cccc(OC(C)=O)c1", "anion": "CC(=O)[N-]CNc1cccc(OC(C)=O)c1", "electron_affinity_kcal_per_mol": 69.1}
{"radical": "CC(=O)NC[N]c1cccc(OC(C)=O)c1", "anion": "CC(=O)NC[N-]c1cccc(OC(C)=O)c1", "electron_affinity_kcal_per_mol": 51.4}
{"radical": "[CH2]C(=O)Oc1cccc(NCNC(C)=O)c1", "anion": "[CH2-]C(=O)Oc1cccc(NCNC(C)=O)c1", "electron_affinity_kcal_per_mol": 60.4}
{"radical": "[CH2]S(=O)(=O)CPOc1ccccc1", "anion": "[CH2-]S(=O)(=O)CPOc1ccccc1", "electron_affinity_kcal_per_mol": 57.5}
{"radical": "CS(=O)(=O)[CH]POc1ccccc1", "anion": "CS(=O)(=O)[CH-]POc1ccccc1", "electron_affinity_kcal_per_mol": 72.3}
{"radical": "N#C[CH]C(C=O)c1ccncc1", "anion": "N#C[CH-]C(C=O)c1ccncc1", "electron_affinity_kcal_per_mol": 53.4}
{"radical": "N#CC[C](C=O)c1ccncc1", "anion": "N#CC[C-](C=O)c1ccncc1", "electron_affinity_kcal_per_mol": 69.8}